# Electron affinities of radicals (computed, isolated molecules, 298.15 K, from a machine-learned potential, ±0.6 kcal/mol)

| radical | anion | electron affinity (kcal/mol) |
| --- | --- | --- |
| [NH]c1cc2cccc(CN)c2[nH]1 | [NH-]c1cc2cccc(CN)c2[nH]1 | 37.7 |
| NCc1cccc2c1[N]C(N)=C2 | NCc1cccc2cc(N)[n-]c12 | 53.4 |
| NCc1cccc2c1[N]C([N+](=O)[O-])=C2 | NCc1cccc2cc([N+](=O)[O-])[n-]c12 | 79.4 |
| [NH]c1cc2cccc(-c3ccccc3)c2[nH]1 | [NH-]c1cc2cccc(-c3ccccc3)c2[nH]1 | 40.7 |
| NC1=Cc2cccc(-c3ccccc3)c2[N]1 | Nc1cc2cccc(-c3ccccc3)c2[n-]1 | 54.2 |
| [NH]c1cc2cccc(C(=O)O)c2[nH]1 | [NH-]c1cc2cccc(C(=O)O)c2[nH]1 | 44.7 |
| Nc1cc2cccc(C([O])=O)c2[nH]1 | Nc1cc2cccc(C(=O)[O-])c2[nH]1 | 88.3 |
| NC1=Cc2cccc(C(=O)O)c2[N]1 | Nc1cc2cccc(C(=O)O)c2[n-]1 | 72.6 |